Reaction thermochemistry, calculated (isolated molecules, 298.15 K, ±1.2 to 4 kJ/mol):

{"reaction": "O=Cc1ccon1 + water, O → OC(O)c1ccon1", "heat_of_reaction_kj_per_mol": -22.9, "gibbs_energy_of_reaction_kj_per_mol": 23.3}
{"reaction": "O=Cc1ccon1 + nitric acid, O[N+](=O)[O-] → O=Cc1nocc1[N+](=O)[O-] + water, O", "heat_of_reaction_kj_per_mol": -71.9, "gibbs_energy_of_reaction_kj_per_mol": -68.5}
{"reaction": "CN(C)C1CC(c2ccccc2)C(=O)O1 + chlorine, ClCl → CN(C)C1CC(Cl)(c2ccccc2)C(=O)O1 + hydrogen chloride, Cl", "heat_of_reaction_kj_per_mol": -113.9, "gibbs_energy_of_reaction_kj_per_mol": -111.5}
{"reaction": "CN(C)C1CC(c2ccccc2)C(=O)O1 + chlorine, ClCl → CN(C)C1CC(c2ccc(Cl)cc2)C(=O)O1 + hydrogen chloride, Cl", "heat_of_reaction_kj_per_mol": -122.0, "gibbs_energy_of_reaction_kj_per_mol": -120.8}
{"reaction": "O=C(OCC(F)(F)F)C(O)S + chlorine, ClCl → O=C(OC(Cl)C(F)(F)F)C(O)S + hydrogen chloride, Cl", "heat_of_reaction_kj_per_mol": -101.4, "gibbs_energy_of_reaction_kj_per_mol": -100.0}
{"reaction": "O=C(OCC(F)(F)F)C(O)S + methane, C → CCOC(=O)C(O)S + fluoroform, FC(F)F", "heat_of_reaction_kj_per_mol": 11.5, "gibbs_energy_of_reaction_kj_per_mol": 2.7}
{"reaction": "COC(=O)C(N)C(C)(C)C + chlorine, ClCl → COC(=O)C(N)C(C)(C)CCl + hydrogen chloride, Cl", "heat_of_reaction_kj_per_mol": -123.4, "gibbs_energy_of_reaction_kj_per_mol": -120.5}
{"reaction": "COC(=O)C(N)C(C)(C)C + water, O → CC(C)(C)C(N)C(=O)O + methanol, CO", "heat_of_reaction_kj_per_mol": 22.1, "gibbs_energy_of_reaction_kj_per_mol": 16.9}
{"reaction": "NCCNC(=O)c1cccc(O)c1 + water, O → NCCN + O=C(O)c1cccc(O)c1", "heat_of_reaction_kj_per_mol": 29.9, "gibbs_energy_of_reaction_kj_per_mol": 23.9}
{"reaction": "NCCNC(=O)c1cccc(O)c1 + methane, C → Cc1cccc(O)c1 + NCCNC=O", "heat_of_reaction_kj_per_mol": 38.0, "gibbs_energy_of_reaction_kj_per_mol": 24.7}
{"reaction": "methanol, CO → formaldehyde, C=O + hydrogen, [H][H]", "heat_of_reaction_kj_per_mol": 90.5, "gibbs_energy_of_reaction_kj_per_mol": 57.6}
{"reaction": "methanol, CO + chlorine, ClCl → OCCl + hydrogen chloride, Cl", "heat_of_reaction_kj_per_mol": -135.6, "gibbs_energy_of_reaction_kj_per_mol": -133.9}
{"reaction": "CC(=O)Nc1cscc1Cc1ccccc1 + water, O → acetic acid, CC(=O)O + Nc1cscc1Cc1ccccc1", "heat_of_reaction_kj_per_mol": 15.9, "gibbs_energy_of_reaction_kj_per_mol": 8.6}
{"reaction": "CC(=O)Nc1cscc1Cc1ccccc1 + nitric acid, O[N+](=O)[O-] → CC(=O)Nc1cscc1Cc1ccc([N+](=O)[O-])cc1 + water, O", "heat_of_reaction_kj_per_mol": -125.1, "gibbs_energy_of_reaction_kj_per_mol": -118.4}
{"reaction": "CC(C)C1(F)NCCC1S(N)(=O)=O + methane, C → CC1(F)NCCC1S(N)(=O)=O + propane, CCC", "heat_of_reaction_kj_per_mol": 13.2, "gibbs_energy_of_reaction_kj_per_mol": 5.5}
{"reaction": "CC(C)C1(F)NCCC1S(N)(=O)=O + chlorine, ClCl → CC(CCl)C1(F)NCCC1S(N)(=O)=O + hydrogen chloride, Cl", "heat_of_reaction_kj_per_mol": -115.0, "gibbs_energy_of_reaction_kj_per_mol": -110.5}
{"reaction": "N#Cc1ccc(-c2ccc(N)o2)cc1 + water, O → NC(=O)c1ccc(-c2ccc(N)o2)cc1", "heat_of_reaction_kj_per_mol": -71.4, "gibbs_energy_of_reaction_kj_per_mol": -23.8}
{"reaction": "N#Cc1ccc(-c2ccc(N)o2)cc1 + nitric acid, O[N+](=O)[O-] → N#Cc1ccc(-c2ccc(N)o2)cc1[N+](=O)[O-] + water, O", "heat_of_reaction_kj_per_mol": -101.1, "gibbs_energy_of_reaction_kj_per_mol": -94.1}
{"reaction": "Cc1ccc(C(O)S)cc1 + nitric acid, O[N+](=O)[O-] → Cc1ccc(C(O)S)c([N+](=O)[O-])c1 + water, O", "heat_of_reaction_kj_per_mol": -116.4, "gibbs_energy_of_reaction_kj_per_mol": -108.8}
{"reaction": "Cc1ccc(C(O)S)cc1 → Cc1ccc(C(=O)S)cc1 + hydrogen, [H][H]", "heat_of_reaction_kj_per_mol": 28.3, "gibbs_energy_of_reaction_kj_per_mol": -7.0}
{"reaction": "CP(C)C(=CCF)C1CC1 + hydrogen, [H][H] → CP(C)C(CCF)C1CC1", "heat_of_reaction_kj_per_mol": -118.5, "gibbs_energy_of_reaction_kj_per_mol": -82.2}
{"reaction": "CP(C)C(=CCF)C1CC1 + hydrogen bromide, Br → CP(C)C(Br)(CCF)C1CC1", "heat_of_reaction_kj_per_mol": -71.5, "gibbs_energy_of_reaction_kj_per_mol": -22.8}